# Computed length of the C-C bond by substituent (isolated molecules)

substituent	molecule	length of the C-C bond (Å)
hydroxymethyl	O=CCOC(=O)c1cccc(CO)c1	1.482
amino	Nc1cccc(C(=O)OCC=O)c1	1.483
acetoxy	CC(=O)Oc1cccc(C(=O)OCC=O)c1	1.484
mercapto	O=CCOC(=O)c1cccc(S)c1	1.484
cyano	N#Cc1cccc(C(=O)OCC=O)c1	1.486